Pair of linked rings of single atoms of C and O, C12O12, computed:

Start (Å):
O 2.57 -0.03 -0.01
C 1.94 1.07 0.07
O 1.12 1.99 -0.04
C -0.02 2.29 0.06
O -1.20 2.10 0.06
C -2.08 1.21 0.02
O -2.35 -0.01 0.01
C -1.99 -1.11 0.07
O -1.16 -1.99 -0.01
C -0.05 -2.36 -0.04
O 1.11 -1.97 0.07
C 1.97 -1.08 -0.03
O 4.93 0.06 -0.05
C 4.45 -0.01 1.17
O 3.52 -0.00 1.83
C 2.53 -0.00 2.38
O 1.19 -0.07 2.13
C 0.39 0.03 1.09
O 0.09 -0.07 0.01
C 0.46 -0.05 -1.17
O 1.22 -0.00 -2.11
C 2.39 0.05 -2.44
O 3.53 0.08 -2.11
C 4.46 0.04 -1.04

Relaxed: 2 CO2 (carbon dioxide), 8 CO and 2 C
Energy released: 60.8 eV, ±2%

Relaxed positions (Å):
O 2.85 -0.73 -0.69
C 2.26 1.67 -0.44
O 0.39 4.02 -0.21
C -0.66 4.44 -0.20
O -2.95 1.76 -0.28
C -4.04 1.61 -0.53
O -2.79 -1.56 0.15
C -1.87 -2.21 0.41
O -0.96 -2.88 0.68
C 0.69 -3.69 -1.02
O 1.97 -1.64 1.26
C 2.41 -1.19 0.29
O 5.15 -1.41 1.51
C 6.05 -1.33 2.18
O 3.31 0.45 3.48
C 2.27 0.41 3.92
O -0.79 0.23 1.78
C -0.53 1.31 1.99
O -0.36 -0.39 -1.47
C -0.74 0.34 -2.24
O 2.10 0.43 -3.89
C 3.23 0.43 -3.79
O 5.98 0.60 -1.31
C 6.05 -0.46 -1.68

Heated to 2200 K, 1.5 ps at each temperature: C3O, 2 CO2 (carbon dioxide) and 7 CO (carbon monoxide)

---

Snake of single atoms of Be and O, Be7O5:

Start (Å):
O (-0.13, -0.01, 0.03); Be (0.70, 1.30, -0.07); Be (1.89, 1.93, 0.02); Be (3.09, 1.06, 0.04); O (3.99, -0.19, -0.09); O (4.66, -1.42, 0.02); Be (5.97, -2.00, 0.01); Be (6.88, -0.96, 0.00); Be (7.69, 0.46, 0.08); O (8.55, 1.53, -0.04); Be (10.01, 1.77, 0.02); O (10.97, 0.54, -0.05)

Relaxed: Be5O4 and Be2O
Energy released: 1932 kJ/mol, ±2%

Relaxed positions (Å):
O -0.74 0.18 -0.30
Be -2.10 0.45 -0.13
Be 0.62 -0.12 -0.48
Be 2.60 -0.57 -0.75
O 3.94 -0.42 -1.57
O 3.91 -1.31 -0.27
Be 5.17 -0.41 -0.58
Be 7.08 0.25 -0.07
Be 8.99 0.88 0.45
O 10.29 1.29 0.82
Be 11.57 1.69 1.22
O 12.93 2.11 1.64

---

Spiral of single atoms of F, F28:

Start (Å):
F (-1.19, -0.06, 0.12); F (-0.99, -1.30, -0.16); F (0.20, -1.87, 0.02); F (1.30, -1.57, -0.03); F (2.27, -0.67, 0.02); F (2.46, 0.51, 0.08); F (2.09, 1.61, 0.02); F (1.10, 2.55, -0.12); F (-0.07, 2.99, -0.06); F (-1.25, 2.86, -0.10); F (-2.26, 2.42, -0.05); F (-3.12, 1.46, -0.06); F (-3.58, 0.31, -0.08); F (-3.53, -1.02, 0.06); F (-3.28, -2.19, -0.12); F (-2.51, -3.13, 0.10); F (-1.47, -3.73, 0.06); F (-0.27, -4.18, 0.10); F (1.02, -4.25, 0.03); F (2.26, -3.79, 0.01); F (3.36, -3.11, 0.02); F (4.03, -2.12, 0.10); F (4.69, -1.08, -0.02); F (4.84, 0.26, 0.03); F (4.75, 1.44, -0.02); F (4.32, 2.58, -0.00); F (3.64, 3.65, -0.03); F (2.69, 4.58, 0.02)

Relaxed: 13 F2 (fluorine) and 2 F
Energy released: 2974 kcal/mol, ±2%

Relaxed positions (Å):
F -2.95 -0.30 -0.13
F -2.86 -1.70 -0.06
F -0.09 -2.77 0.08
F 1.31 -2.53 0.09
F 4.02 -1.54 0.06
F 4.05 1.39 0.27
F 3.05 2.38 0.41
F 1.30 4.45 -0.40
F 0.51 5.40 0.27
F -2.17 4.65 0.07
F -3.56 4.44 0.04
F -4.79 1.97 -0.36
F -5.78 0.99 -0.60
F -5.95 -1.80 -0.36
F -6.51 -3.10 -0.48
F -4.02 -4.32 -0.07
F -2.70 -4.75 0.20
F -0.38 -5.92 1.12
F 0.75 -5.77 0.29
F 3.22 -4.57 -0.41
F 4.23 -5.54 -0.59
F 6.08 -3.48 -0.33
F 7.03 -2.45 -0.19
F 6.70 0.32 0.09
F 7.39 1.55 0.24
F 5.97 3.81 0.70
F 4.21 5.69 -0.30
F 3.42 6.68 0.32

Heated to 2200 K, 1.5 ps at each temperature: 14 F2

---

Spiral of single atoms of Li, Li28:

Start (Å):
Li (-1.66, -0.20, 0.02); Li (-1.33, -1.64, -0.01); Li (0.17, -2.52, -0.02); Li (1.66, -2.12, 0.04); Li (2.98, -0.99, 0.11); Li (3.30, 0.68, 0.03); Li (2.79, 2.30, 0.02); Li (1.55, 3.40, 0.06); Li (0.03, 3.98, -0.05); Li (-1.68, 3.89, 0.07); Li (-3.08, 3.13, 0.07); Li (-4.26, 1.95, -0.00); Li (-4.76, 0.43, 0.01); Li (-4.80, -1.36, -0.08); Li (-4.27, -2.82, 0.01); Li (-3.26, -4.24, 0.00); Li (-1.85, -5.21, -0.06); Li (-0.30, -5.48, 0.10); Li (1.39, -5.60, 0.02); Li (3.04, -5.11, -0.01); Li (4.41, -4.15, 0.11); Li (5.57, -2.91, 0.01); Li (6.22, -1.39, 0.05); Li (6.44, 0.30, 0.05); Li (6.36, 1.94, 0.01); Li (5.73, 3.43, -0.03); Li (4.91, 4.87, -0.01); Li (3.66, 6.13, -0.06)

Relaxed: Li28
Energy released: 5107 kJ/mol, ±2%

Relaxed positions (Å):
Li (1.03, -0.06, -2.04); Li (-2.17, -1.46, 1.03); Li (-0.07, -2.48, -0.83); Li (0.61, -2.52, 2.01); Li (2.69, -1.65, -0.06); Li (2.38, -0.06, 2.51); Li (2.72, 1.40, -0.09); Li (0.63, 2.57, 1.90); Li (-0.09, 2.56, -0.91); Li (-0.99, 4.82, 0.81); Li (0.27, 0.01, 0.61); Li (-2.25, 1.69, 0.97); Li (-0.62, 0.06, 3.36); Li (-1.94, -0.04, -1.48); Li (-4.64, -0.37, -0.18); Li (-2.89, -2.86, -1.43); Li (-0.39, -4.63, -2.44); Li (-1.22, -4.59, 0.53); Li (1.92, -4.51, -0.17); Li (2.28, -2.80, -2.65); Li (3.74, -2.88, 2.14); Li (4.97, -3.12, -0.75); Li (5.05, -0.23, 0.86); Li (4.18, -0.22, -2.06); Li (5.06, 2.67, -0.70); Li (3.88, 2.60, 2.10); Li (2.60, 2.53, -2.63); Li (2.20, 4.25, 0.03)

Heated to 2200 K, 1.5 ps at each temperature: Li26 and 2 Li

---

Star of single atoms of C, H, N and O, C6H5N5O5:

Start (Å):
C (0.08, 4.47, -0.03); N (-0.31, 3.33, 0.08); O (-0.81, 2.11, -0.06); H (-1.18, 0.75, 0.04); C (-1.67, -0.47, 0.09); N (-1.94, -1.81, 0.02); O (-2.44, -2.97, -0.06); H (-1.19, -2.45, 0.00); C (-0.14, -1.71, 0.06); N (0.97, -1.07, -0.09); O (2.05, -0.32, -0.10); H (3.03, 0.55, 0.06); C (4.18, 1.26, 0.09); N (2.06, 1.33, 0.10); O (0.60, 1.47, 0.02); H (-1.90, 1.42, 0.04); C (-3.36, 1.36, 0.10); N (-3.06, 0.44, 0.00); O (1.24, -2.60, -0.06); H (2.29, -3.40, -0.00); C (2.05, -1.61, 0.00)

Relaxed: C2H2N2O, C2HNO2 and 2 CHNO
Energy released: 4718 kJ/mol, ±2%

Relaxed positions (Å):
C (0.20, 5.00, 0.39); N (-0.88, 4.99, -0.05); O (-2.10, 5.02, -0.56); H (-0.46, -0.39, -0.10); C (-1.52, -0.18, -0.13); N (-2.39, -1.15, -0.01); O (-3.64, -1.05, -0.02); H (-1.97, -2.08, 0.09); C (0.09, -3.02, 0.10); N (1.26, -3.08, 0.08); O (2.62, -2.94, 0.05); H (1.67, 3.32, 0.68); C (1.81, 2.27, 0.57); N (1.73, 1.12, 0.39); O (1.67, -0.08, 0.21); H (-2.36, 4.06, -0.57); C (-2.28, 2.21, -0.42); N (-1.96, 1.09, -0.29); O (2.57, -5.09, -0.02); H (3.13, -5.88, -0.05); C (3.35, -4.06, -0.01)

---

Tree of single atoms of Ca and F, Ca6F6:

Start (Å):
F (-0.05, -0.03, 0.04); Ca (-0.03, 2.34, -0.07); F (-0.08, 4.46, -0.10); Ca (0.08, 6.79, 0.01); F (0.07, 9.00, 0.03); Ca (-0.06, 11.17, 0.06); F (-4.93, 4.89, 0.03); Ca (-2.37, 4.10, -0.01); F (2.46, 4.06, 0.05); Ca (4.72, 4.81, 0.03); F (-3.18, 8.87, -0.02); Ca (3.27, 8.80, -0.01)

Relaxed: Ca6F6
Energy released: 261 kcal/mol, ±2%

Relaxed positions (Å):
F -0.30 0.97 0.12
Ca 0.07 2.75 -0.72
F -0.34 4.71 0.48
Ca 0.52 6.21 1.83
F 0.54 8.37 0.98
Ca -1.66 8.96 1.26
F -1.44 3.88 -1.88
Ca -1.75 5.72 -0.93
F 2.12 3.46 -1.07
Ca 3.18 5.12 -0.41
F -2.18 10.84 1.54
Ca 1.13 8.27 -1.16

Heated to 2200 K, 1.5 ps at each temperature: Ca5F6 and Ca